Relaxed molecules: calculated positions (bohr); atoms in the order of the SMILES, hydrogens last

atom x y z
F1 -3.334 8.659 3.837
C2 -2.924 6.943 2.010
C3 -3.257 7.646 -0.480
C4 -2.827 5.851 -2.352
C5 -2.081 3.398 -1.743
C6 -1.644 1.552 -3.776
C7 -1.050 -0.827 -3.399
C8 -0.412 -3.165 -2.922
C9 2.299 -4.003 -2.583
C10 2.828 -4.756 0.072
C11 4.254 -3.729 1.938
C12 3.929 -5.317 4.110
C13 2.327 -7.175 3.391
O14 1.630 -6.868 0.932
C15 -1.761 2.763 0.803
C16 -2.183 4.528 2.692
H17 -3.839 9.550 -0.930
H18 -3.081 6.368 -4.314
H19 -1.844 2.231 -5.700
H20 -1.869 -4.587 -2.694
H21 2.690 -5.593 -3.837
H22 3.570 -2.468 -3.087
H23 5.393 -2.053 1.782
H24 4.776 -5.101 5.945
H25 1.530 -8.780 4.345
H26 -1.173 0.868 1.300
H27 -1.944 4.062 4.665

Bonds of each atom but hydrogen, with their lengths:
F1: C2 2.540
C2: F1 2.540, C3 2.609, C16 2.617
C3: C2 2.609, C4 2.629, H17 2.041
C4: C3 2.629, C5 2.635, H18 2.045
C5: C4 2.635, C6 2.781, C15 2.643
C6: C5 2.781, C7 2.481, H19 2.050
C7: C6 2.481, C8 2.470
C8: C7 2.470, C9 2.858, H20 2.049
C9: C8 2.858, C10 2.810, H21 2.062, H22 2.056
C10: C9 2.810, C11 2.563, O14 2.576
C11: C10 2.563, C12 2.710, H23 2.032
C12: C11 2.710, C13 2.556, H24 2.033
C13: C12 2.556, O14 2.574, H25 2.030
O14: C10 2.576, C13 2.574
C15: C5 2.643, C16 2.619, H26 2.045
C16: C2 2.617, C15 2.619, H27 2.041

Double bonds: C6=C7, C7=C8
Aromatic bonds: C2:C3, C2:C16, C3:C4, C4:C5, C5:C15, C10:C11, C10:O14, C11:C12, C12:C13, C13:O14, C15:C16

SMILES: Fc1ccc(C=C=CCc2ccco2)cc1

---

atom x y z
N1 0.194 6.313 3.486
C2 0.403 4.407 2.419
C3 0.621 2.088 1.110
C4 2.722 0.713 0.435
C5 1.865 -1.495 -0.810
C6 -0.737 -1.385 -0.875
N7 -2.556 -2.963 -1.968
N8 -1.484 0.780 0.290
H9 4.643 1.236 0.842
H10 3.006 -3.008 -1.544
H11 -1.739 -4.309 -3.042
H12 -3.675 -3.804 -0.671
H13 -3.264 1.431 0.327

Bonds of each atom but hydrogen, with their lengths:
N1: C2 2.194
C2: N1 2.194, C3 2.672
C3: C2 2.672, C4 2.600, N8 2.610
C4: C3 2.600, C5 2.676, H9 2.032
C5: C4 2.676, C6 2.605, H10 2.032
C6: C5 2.605, N7 2.645, N8 2.570
N7: C6 2.645, H11 1.906, H12 1.908
N8: C3 2.610, C6 2.570, H13 1.896

Triple bond: N1#C2
Aromatic bonds: C3:C4, C3:N8, C4:C5, C5:C6, C6:N8

SMILES: N#Cc1ccc(N)[nH]1

---

atom x y z
C1 -9.932 0.140 5.276
C2 -7.700 0.072 3.539
O3 -7.759 -0.314 1.303
O4 -5.544 0.505 4.850
C5 -3.308 0.476 3.475
C6 -1.214 1.149 4.704
O7 1.153 1.232 3.744
C8 1.394 0.517 1.171
C9 4.156 0.758 0.452
C10 4.554 0.002 -2.260
C11 4.299 1.767 -4.199
C12 4.590 1.055 -6.711
C13 5.139 -1.442 -7.316
C14 5.401 -3.218 -5.398
C15 5.106 -2.496 -2.889
H16 -11.646 -0.118 4.186
H17 -9.759 -1.352 6.679
H18 -9.983 1.935 6.275
H19 -3.470 -0.090 1.529
H20 -1.274 1.704 6.668
H21 0.737 -1.429 0.922
H22 0.221 1.746 -0.008
H23 5.273 -0.435 1.703
H24 4.749 2.707 0.751
H25 3.885 3.717 -3.734
H26 4.396 2.448 -8.193
H27 5.376 -1.995 -9.269
H28 5.842 -5.160 -5.852
H29 5.322 -3.882 -1.399

Bonds of each atom but hydrogen, with their lengths:
C1: C2 2.829, H16 2.048, H17 2.055, H18 2.055
C2: C1 2.829, O3 2.270, O4 2.560
O3: C2 2.270
O4: C2 2.560, C5 2.625
C5: O4 2.625, C6 2.520, H19 2.033
C6: C5 2.520, O7 2.556, H20 2.042
O7: C6 2.556, C8 2.681
C8: O7 2.681, C9 2.864, H21 2.069, H22 2.068
C9: C8 2.864, C10 2.843, H23 2.058, H24 2.059
C10: C9 2.843, C11 2.634, C15 2.634
C11: C10 2.634, C12 2.627, H25 2.047
C12: C11 2.627, C13 2.627, H26 2.043
C13: C12 2.627, C14 2.627, H27 2.044
C14: C13 2.627, C15 2.627, H28 2.043
C15: C10 2.634, C14 2.627, H29 2.046

Double bonds: C2=O3, C5=C6
Aromatic bonds: C10:C11, C10:C15, C11:C12, C12:C13, C13:C14, C14:C15

SMILES: CC(=O)O/C=C/OCCc1ccccc1